# Geometry and vibrations (calculated, isolated molecules, Å, at the energy minimum)

## C1CC[C@@H]2CCNCS[C@]23CCS[C@H]3NC1, C12H22N2S2

Harmonic vibrations (cm^-1): 65, 79, 129, 145, 158, 180, 196, 209, 246, 264, 278, 307, 322, 348, 371, 375, 384, 426, 444, 475, 497, 531, 559, 615, 622, 658, 673, 701, 752, 772, 796, 834, 848, 861, 880, 912, 925, 945, 961, 976, 984, 1011, 1017, 1045, 1061, 1075, 1098, 1110, 1119, 1140, 1170, 1178, 1183, 1202, 1212, 1228, 1236, 1253, 1261, 1266, 1282, 1291, 1304, 1313, 1318, 1330, 1345, 1372, 1379, 1386, 1390, 1396, 1401, 1410, 1420, 1475, 1481, 1482, 1486, 1489, 1490, 1492, 1500, 1501, 1510, 1524, 2924, 2950, 3006, 3016, 3028, 3034, 3036, 3044, 3050, 3063, 3071, 3072, 3073, 3076, 3081, 3096, 3099, 3109, 3117, 3130, 3535, 3572
Zero-point energy: 9.207 eV
Entropy at 298.15 K (vibrations below 60 cm^-1 counted as 60): 501.2 J/(mol K)
Rotational constants (GHz): 0.536, 0.443, 0.332

38
C12H22N2S2
C 2.53 -0.76 1.10
C 2.48 0.70 0.60
C 1.53 1.03 -0.57
C 0.21 0.25 -0.77
C -0.30 0.44 -2.21
C -0.49 -0.88 -2.95
N -1.68 -1.59 -2.52
C -1.73 -1.95 -1.12
S -2.33 -0.63 -0.03
C -0.89 0.48 0.28
C -1.47 1.89 0.38
C -2.38 1.90 1.62
S -1.61 0.79 2.85
C -0.33 0.24 1.68
N 0.18 -1.09 1.88
C 1.59 -1.12 2.25
H 3.54 -0.95 1.46
H 2.36 -1.45 0.27
H 2.29 1.35 1.46
H 3.48 0.97 0.26
H 1.33 2.11 -0.58
H 2.09 0.83 -1.48
H 0.49 -0.80 -0.65
H -1.25 0.98 -2.23
H 0.42 1.03 -2.77
H -0.60 -0.69 -4.02
H 0.43 -1.48 -2.82
H -1.81 -2.42 -3.08
H -2.48 -2.72 -0.99
H -0.78 -2.34 -0.72
H -2.03 2.18 -0.51
H -0.65 2.60 0.52
H -3.37 1.52 1.38
H -2.48 2.90 2.04
H 0.49 0.94 1.81
H -0.40 -1.63 2.51
H 1.81 -0.46 3.10
H 1.82 -2.14 2.57

## O/N=C(/CF)C1CC1, C5H8FNO

Harmonic vibrations (cm^-1): 56, 98, 180, 230, 265, 304, 393, 436, 448, 601, 692, 751, 802, 842, 912, 947, 958, 1018, 1055, 1065, 1088, 1097, 1142, 1208, 1227, 1269, 1317, 1376, 1415, 1437, 1483, 1508, 1522, 1700, 3066, 3144, 3152, 3161, 3224, 3240, 3257, 3845
Zero-point energy: 3.529 eV
Entropy at 298.15 K (vibrations below 60 cm^-1 counted as 60): 372.2 J/(mol K)
Rotational constants (GHz): 2.322, 1.888, 1.187

16
C5H8FNO
O 0.79 -2.54 -0.56
N 1.44 -1.31 -0.73
C 0.70 -0.32 -0.39
C 1.39 1.00 -0.53
F 0.83 1.73 -1.58
C -0.68 -0.43 0.11
C -1.59 0.78 0.09
C -1.06 0.28 1.39
H 1.45 -3.16 -0.87
H 1.28 1.61 0.37
H 2.44 0.84 -0.74
H -1.14 -1.39 -0.05
H -1.20 1.70 -0.31
H -2.63 0.59 -0.14
H -0.30 0.87 1.88
H -1.72 -0.25 2.06

## O/N=C(\CF)C1CC1, C5H8FNO

Harmonic vibrations (cm^-1): 49, 83, 169, 192, 236, 346, 353, 418, 538, 550, 599, 752, 804, 840, 908, 938, 964, 1031, 1056, 1087, 1096, 1125, 1133, 1208, 1215, 1250, 1269, 1366, 1403, 1457, 1471, 1494, 1514, 1703, 3071, 3123, 3150, 3161, 3203, 3242, 3258, 3854
Zero-point energy: 3.514 eV
Entropy at 298.15 K (vibrations below 60 cm^-1 counted as 60): 376.5 J/(mol K)
Rotational constants (GHz): 2.444, 1.789, 1.125

16
C5H8FNO
O 2.26 0.24 1.42
N 1.41 0.54 0.34
C 0.23 0.13 0.58
C -0.11 -0.54 1.88
F -1.45 -0.87 1.93
C -0.81 0.28 -0.46
C -0.75 -0.63 -1.66
C -0.46 0.84 -1.80
H 3.10 0.61 1.13
H 0.47 -1.46 1.99
H 0.12 0.11 2.72
H -1.80 0.48 -0.07
H -1.68 -1.01 -2.05
H 0.09 -1.30 -1.71
H -1.21 1.45 -2.28
H 0.56 1.13 -1.95

## C#Cc1nccnc1/C=N/O, C7H5N3O

Harmonic vibrations (cm^-1): 50, 92, 113, 162, 179, 277, 363, 374, 413, 450, 523, 524, 576, 579, 639, 652, 672, 816, 817, 879, 924, 958, 993, 996, 1086, 1134, 1192, 1270, 1289, 1315, 1396, 1460, 1490, 1581, 1586, 1671, 2170, 3158, 3179, 3196, 3459, 3836
Zero-point energy: 3.006 eV
Entropy at 298.15 K (vibrations below 60 cm^-1 counted as 60): 407.4 J/(mol K)
Rotational constants (GHz): 1.591, 0.920, 0.583

16
C7H5N3O
C -1.68 -2.21 1.59
C -1.06 -1.67 0.71
C -0.32 -1.01 -0.32
N -0.14 -1.69 -1.47
C 0.55 -1.07 -2.41
C 1.06 0.22 -2.24
N 0.88 0.90 -1.12
C 0.19 0.29 -0.14
C -0.03 1.00 1.12
N 0.44 2.17 1.28
O 0.11 2.65 2.55
H -2.23 -2.70 2.36
H 0.71 -1.61 -3.34
H 1.62 0.70 -3.03
H -0.60 0.51 1.90
H 0.51 3.52 2.56